Conformers (computed, gas phase, atoms numbered as in the SMILES, hydrogens last, ±0.4 kJ/mol)

CCc1cccnc1C=O

conformer: shape | ΔE (kJ/mol)
1: C1-C2-C3-C4 -97°; N7-C8-C9-O10 176° | 0.0
2: C1-C2-C3-C4 0°; N7-C8-C9-O10 180° | 3.3
3: C1-C2-C3-C4 -97°; N7-C8-C9-O10 -1° | 22.5
4: C1-C2-C3-C4 0°; N7-C8-C9-O10 -2° | 26.4

CCc1cccnc1CN

1: C1-C2-C3-C4 -89°; N7-C8-C9-N10 5°; C8-C9-N10-H21 59° | 0.0
2: C1-C2-C3-C4 -90°; N7-C8-C9-N10 -99°; C8-C9-N10-H21 178° | 0.2
3: C1-C2-C3-C4 1°; N7-C8-C9-N10 0°; C8-C9-N10-H21 57° | 0.7
4: C1-C2-C3-C4 -4°; N7-C8-C9-N10 73°; C8-C9-N10-H21 60° | 4.1

CCc1cccnc1NC(C)=O

1: C1-C2-C3-C4 -101°; N7-C8-N9-C10 -1°; C8-N9-C10-C11 -1° | 0.0
2: C1-C2-C3-C4 23°; N7-C8-N9-C10 124°; C8-N9-C10-C11 -170° | 0.2
3: C1-C2-C3-C4 0°; N7-C8-N9-C10 0°; C8-N9-C10-C11 0° | 0.6
4: C1-C2-C3-C4 -105°; N7-C8-N9-C10 -122°; C8-N9-C10-C11 167° | 0.7
5: C1-C2-C3-C4 -96°; N7-C8-N9-C10 -109°; C8-N9-C10-C11 -12° | 13.3

CCc1cccnc1S(C)(=O)=O

1: C1-C2-C3-C4 82°; N7-C8-S9-C10 -4° | 0.0
2: C1-C2-C3-C4 0°; N7-C8-S9-C10 0° | 2.9

CCc1ncccc1C

1: C1-C2-C3-N4 -87° | 0.0
2: C1-C2-C3-N4 0° | 0.7

CCc1ncccc1C=O

1: C1-C2-C3-N4 -95°; C7-C8-C9-O10 0° | 0.0
2: C1-C2-C3-N4 0°; C7-C8-C9-O10 -180° | 2.7